Bond lengths and angles, calculated (isolated molecules, atoms numbered as in the SMILES, hydrogens last):

**C=CO[C@H](/C=C\c1ccc(F)cc1)C(=C)C**

bond: length (Å)
- C1=C2: 1.334
- C2-O3: 1.357
- O3-C4: 1.433
- C4-C5: 1.498
- C5=C6: 1.338
- C6-C7: 1.471
- C7:C8: 1.399
- C8:C9: 1.388
- C9:C10: 1.384
- C10-F11: 1.343
- C10:C12: 1.382
- C12:C13: 1.391
- C4-C14: 1.511
- C14=C15: 1.334
- C14-C16: 1.499
- C13:C7: 1.398

angle: value (degrees)
- C1-C2-O3: 128.6
- C2-O3-C4: 116.8
- O3-C4-C5: 109.0
- O3-C4-C14: 106.2
- C5-C4-C14: 115.0
- C4-C5-C6: 126.8
- C5-C6-C7: 126.6
- C6-C7-C8: 119.0
- C6-C7-C13: 122.6
- C8-C7-C13: 118.4
- C7-C8-C9: 121.3
- C8-C9-C10: 118.4
- C9-C10-F11: 118.8
- C9-C10-C12: 122.2

**O/N=C/[C@H]1CN[C@H](O)[C@]1(F)CNc1ccc(Cl)cn1**

bond: length (Å)
- O1-N2: 1.402
- N2=C3: 1.274
- C3-C4: 1.488
- C4-C5: 1.543
- C5-N6: 1.469
- N6-C7: 1.429
- C7-O8: 1.417
- C7-C9: 1.529
- C9-F10: 1.400
- C9-C11: 1.517
- C11-N12: 1.445
- N12-C13: 1.367
- C13:C14: 1.412
- C14:C15: 1.373
- C15:C16: 1.398
- C16-Cl17: 1.727
- C16:C18: 1.376
- C18:N19: 1.343
- C9-C4: 1.533
- N19:C13: 1.334

angle: value (degrees)
- O1-N2-C3: 110.6
- N2-C3-C4: 119.0
- C3-C4-C5: 113.9
- C3-C4-C9: 113.0
- C5-C4-C9: 103.9
- C4-C5-N6: 104.9
- C5-N6-C7: 108.7
- N6-C7-O8: 111.1
- N6-C7-C9: 101.9
- O8-C7-C9: 109.7
- C7-C9-F10: 108.1
- C7-C9-C11: 116.8
- C7-C9-C4: 102.0
- F10-C9-C11: 106.7

**N[C@](O)(c1ccnnc1)c1nnsn1**

bond: length (Å)
- N1-C2: 1.444
- C2-O3: 1.411
- C2-C4: 1.517
- C4:C5: 1.379
- C5:C6: 1.392
- C6:N7: 1.331
- N7:N8: 1.331
- N8:C9: 1.332
- C2-C10: 1.519
- C10:N11: 1.367
- N11:N12: 1.293
- N12:S13: 1.656
- S13:N14: 1.618
- C9:C4: 1.395
- N14:C10: 1.317

angle: value (degrees)
- N1-C2-O3: 114.4
- N1-C2-C4: 108.8
- N1-C2-C10: 106.4
- O3-C2-C4: 107.6
- O3-C2-C10: 109.0
- C4-C2-C10: 110.7
- C2-C4-C5: 121.8
- C2-C4-C9: 121.5
- C5-C4-C9: 116.6
- C4-C5-C6: 117.0
- C5-C6-N7: 124.0
- C6-N7-N8: 119.1
- N7-N8-C9: 119.6
- N8-C9-C4: 123.7

**F/C=C/C=C/c1ccc(Cl)cc1**

bond: length (Å)
- F1-C2: 1.340
- C2=C3: 1.332
- C3-C4: 1.446
- C4=C5: 1.344
- C5-C6: 1.462
- C6:C7: 1.398
- C7:C8: 1.389
- C8:C9: 1.386
- C9-Cl10: 1.730
- C9:C11: 1.391
- C11:C12: 1.386
- C12:C6: 1.401

angle: value (degrees)
- F1-C2-C3: 121.3
- C2-C3-C4: 122.2
- C3-C4-C5: 122.7
- C4-C5-C6: 126.8
- C5-C6-C7: 118.8
- C5-C6-C12: 123.3
- C7-C6-C12: 118.0
- C6-C7-C8: 121.6
- C7-C8-C9: 119.0
- C8-C9-Cl10: 119.7
- C8-C9-C11: 120.8
- Cl10-C9-C11: 119.5
- C9-C11-C12: 119.4
- C11-C12-C6: 121.2

**F/C=C\C=C\c1ccc(Cl)cc1**

bond: length (Å)
- F1-C2: 1.343
- C2=C3: 1.333
- C3-C4: 1.446
- C4=C5: 1.345
- C5-C6: 1.462
- C6:C7: 1.401
- C7:C8: 1.385
- C8:C9: 1.391
- C9-Cl10: 1.730
- C9:C11: 1.386
- C11:C12: 1.389
- C12:C6: 1.398

angle: value (degrees)
- F1-C2-C3: 121.5
- C2-C3-C4: 124.5
- C3-C4-C5: 122.5
- C4-C5-C6: 126.6
- C5-C6-C7: 123.1
- C5-C6-C12: 118.8
- C7-C6-C12: 118.0
- C6-C7-C8: 121.1
- C7-C8-C9: 119.4
- C8-C9-Cl10: 119.5
- C8-C9-C11: 120.9
- Cl10-C9-C11: 119.6
- C9-C11-C12: 119.0
- C11-C12-C6: 121.6